Heats of reaction, calculated (isolated molecules, 298.15 K, ±0.5 to 1 kcal/mol):

reaction	type	ΔH (kcal/mol)	ΔG (kcal/mol)
COCC(N)CO ⇌ COCC(N)C=O + hydrogen ([H][H])	loss of hydrogen from the alcohol	19.5	10.3
COCC(N)CO ⇌ C=C(N)COC + water (O)	loss of water	4.7	-6.5
COCC(N)CO + chlorine (ClCl) ⇌ COC(Cl)C(N)CO + hydrogen chloride (Cl)	chlorination of a saturated carbon	-34.4	-33.8
COCC(N)CO + methane (C) ⇌ ethanol (CCO) + COCCN	exchange of groups with methane	7.8	5.1
C=CN(C)CCc1ccccc1 + methane (C) ⇌ C=CN(C)C + ethylbenzene (CCc1ccccc1)	exchange of groups with methane	4.8	2.3
C=CN(C)CCc1ccccc1 + hydrogen chloride (Cl) ⇌ CC(Cl)N(C)CCc1ccccc1	addition of hydrogen chloride to the C=C bond	-16.0	-4.6
C=CN(C)CCc1ccccc1 + nitric acid (O[N+](=O)[O-]) ⇌ C=CN(C)CCc1ccc([N+](=O)[O-])cc1 + water (O)	nitration of the aromatic ring with nitric acid	-30.8	-29.2
C=CN(C)CCc1ccccc1 + nitric acid (O[N+](=O)[O-]) ⇌ C=CN(C)CCc1ccccc1[N+](=O)[O-] + water (O)	nitration of the aromatic ring with nitric acid	-29.2	-26.5
COC(=O)CC(=O)SCS(C)=O + chlorine (ClCl) ⇌ COC(=O)CC(=O)SCS(=O)CCl + hydrogen chloride (Cl)	chlorination of a saturated carbon	-22.8	-22.2
COC(=O)CC(=O)SCS(C)=O + chlorine (ClCl) ⇌ CS(=O)CSC(=O)CC(=O)OCCl + hydrogen chloride (Cl)	chlorination of a saturated carbon	-25.9	-25.4
COC(=O)CC(=O)SCS(C)=O + methane (C) ⇌ CCC(=O)OC + CS(=O)CSC=O	exchange of groups with methane	7.3	4.6
COC(=O)CC(=O)SCS(C)=O + methane (C) ⇌ CCC(=O)SCS(C)=O + methyl formate (COC=O)	exchange of groups with methane	7.0	4.1
CC(=O)Nc1ccc2cccc(N(C)C)c2c1 + methane (C) ⇌ ethane (CC) + CN(C)c1cccc2ccc(NC=O)cc12	exchange of groups with methane	8.6	8.5
CC(=O)Nc1ccc2cccc(N(C)C)c2c1 + chlorine (ClCl) ⇌ CN(C)c1cccc2ccc(NC(=O)CCl)cc12 + hydrogen chloride (Cl)	chlorination of a saturated carbon	-27.2	-25.8
CC(=O)Nc1ccc2cccc(N(C)C)c2c1 + nitric acid (O[N+](=O)[O-]) ⇌ CC(=O)Nc1ccc2ccc([N+](=O)[O-])c(N(C)C)c2c1 + water (O)	nitration of the aromatic ring with nitric acid	-26.1	-24.7
CC(=O)Nc1ccc2cccc(N(C)C)c2c1 + chlorine (ClCl) ⇌ CC(=O)Nc1ccc2cccc(N(C)CCl)c2c1 + hydrogen chloride (Cl)	chlorination of a saturated carbon	-34.0	-33.4